Calculated conformers (gas phase, atoms numbered as in the SMILES, hydrogens last, from a machine-learned potential, ±0.1 kcal/mol):

**C=C/C=C(\C(=O)CC=C)c1ccncc1**

{"conformer": "1", "shape": "C1-C2-C3-C4 -180°; C3-C4-C5-O6 -40°; C4-C5-C7-C8 132°; C5-C7-C8-C9 -127°; C3-C4-C10-C11 -36°", "delta_e_kcal_per_mol": 0.00}
{"conformer": "2", "shape": "C1-C2-C3-C4 -180°; C3-C4-C5-O6 -41°; C4-C5-C7-C8 -57°; C5-C7-C8-C9 116°; C3-C4-C10-C11 138°", "delta_e_kcal_per_mol": 0.05}
{"conformer": "3", "shape": "C1-C2-C3-C4 -180°; C3-C4-C5-O6 -39°; C4-C5-C7-C8 -150°; C5-C7-C8-C9 128°; C3-C4-C10-C11 -41°", "delta_e_kcal_per_mol": 0.69}
{"conformer": "4", "shape": "C1-C2-C3-C4 -179°; C3-C4-C5-O6 42°; C4-C5-C7-C8 -120°; C5-C7-C8-C9 -96°; C3-C4-C10-C11 -137°", "delta_e_kcal_per_mol": 1.83}
{"conformer": "5", "shape": "C1-C2-C3-C4 -178°; C3-C4-C5-O6 -114°; C4-C5-C7-C8 62°; C5-C7-C8-C9 115°; C3-C4-C10-C11 -163°", "delta_e_kcal_per_mol": 2.29}

**C=C/C=C(\C(=O)CCO)[C@H]1CO1**

{"conformer": "1", "shape": "C1-C2-C3-C4 180°; C3-C4-C5-O6 -14°; C4-C5-C7-C8 180°; C5-C7-C8-O9 63°; C7-C8-O9-H21 -68°; hydrogen bond O9-H···O6 2.16 Å", "delta_e_kcal_per_mol": 0.00}
{"conformer": "2", "shape": "C1-C2-C3-C4 178°; C3-C4-C5-O6 131°; C4-C5-C7-C8 168°; C5-C7-C8-O9 66°; C7-C8-O9-H21 -62°; hydrogen bond O9-H···O6 2.10 Å", "delta_e_kcal_per_mol": 1.52}
{"conformer": "3", "shape": "C1-C2-C3-C4 179°; C3-C4-C5-O6 44°; C4-C5-C7-C8 -104°; C5-C7-C8-O9 63°; C7-C8-O9-H21 54°; hydrogen bond O9-H···O12 2.22 Å", "delta_e_kcal_per_mol": 2.59}
{"conformer": "4", "shape": "C1-C2-C3-C4 179°; C3-C4-C5-O6 -19°; C4-C5-C7-C8 -177°; C5-C7-C8-O9 -177°; C7-C8-O9-H21 -70°", "delta_e_kcal_per_mol": 2.93}
{"conformer": "5", "shape": "C1-C2-C3-C4 -177°; C3-C4-C5-O6 -140°; C4-C5-C7-C8 42°; C5-C7-C8-O9 51°; C7-C8-O9-H21 63°", "delta_e_kcal_per_mol": 3.10}

**C=C/C=C(/C(=O)CCO)S(C)(=O)=O**

{"conformer": "1", "shape": "C1-C2-C3-C4 178°; C3-C4-C5-O6 125°; C4-C5-C7-C8 -65°; C5-C7-C8-O9 -61°; C7-C8-O9-H22 82°; hydrogen bond O9-H···O13 2.00 Å", "delta_e_kcal_per_mol": 0.00}
{"conformer": "2", "shape": "C1-C2-C3-C4 179°; C3-C4-C5-O6 132°; C4-C5-C7-C8 -91°; C5-C7-C8-O9 67°; C7-C8-O9-H22 -82°; hydrogen bond O9-H···O13 1.99 Å", "delta_e_kcal_per_mol": 0.01}
{"conformer": "3", "shape": "C1-C2-C3-C4 179°; C3-C4-C5-O6 33°; C4-C5-C7-C8 -113°; C5-C7-C8-O9 60°; C7-C8-O9-H22 50°; hydrogen bond O9-H···O12 2.03 Å", "delta_e_kcal_per_mol": 0.61}
{"conformer": "4", "shape": "C1-C2-C3-C4 -177°; C3-C4-C5-O6 -136°; C4-C5-C7-C8 -178°; C5-C7-C8-O9 64°; C7-C8-O9-H22 -72°; hydrogen bond O9-H···O6 2.24 Å", "delta_e_kcal_per_mol": 0.73}
{"conformer": "5", "shape": "C1-C2-C3-C4 176°; C3-C4-C5-O6 -18°; C4-C5-C7-C8 -171°; C5-C7-C8-O9 61°; C7-C8-O9-H22 -71°; hydrogen bond O9-H···O6 2.20 Å", "delta_e_kcal_per_mol": 1.10}

**C=C/C=C(\C(=O)CCO)S(C)(=O)=O**

{"conformer": "1", "shape": "C1-C2-C3-C4 178°; C3-C4-C5-O6 124°; C4-C5-C7-C8 -88°; C5-C7-C8-O9 72°; C7-C8-O9-H22 -84°; hydrogen bond O9-H···O13 1.93 Å", "delta_e_kcal_per_mol": 0.00}
{"conformer": "2", "shape": "C1-C2-C3-C4 -177°; C3-C4-C5-O6 -53°; C4-C5-C7-C8 118°; C5-C7-C8-O9 -60°; C7-C8-O9-H22 -49°; hydrogen bond O9-H···O12 2.05 Å", "delta_e_kcal_per_mol": 0.17}
{"conformer": "3", "shape": "C1-C2-C3-C4 178°; C3-C4-C5-O6 106°; C4-C5-C7-C8 177°; C5-C7-C8-O9 -62°; C7-C8-O9-H22 72°; hydrogen bond O9-H···O6 2.26 Å", "delta_e_kcal_per_mol": 0.41}
{"conformer": "4", "shape": "C1-C2-C3-C4 180°; C3-C4-C5-O6 -65°; C4-C5-C7-C8 -44°; C5-C7-C8-O9 -58°; C7-C8-O9-H22 172°", "delta_e_kcal_per_mol": 2.14}

**C=C/C=C(/C(=O)CCl)S(C)(=O)=O**

{"conformer": "1", "shape": "C1-C2-C3-C4 175°; C3-C4-C5-O6 -27°; C4-C5-C7-Cl8 -59°; C3-C4-S9-C10 -76°", "delta_e_kcal_per_mol": 0.00}
{"conformer": "2", "shape": "C1-C2-C3-C4 -177°; C3-C4-C5-O6 -38°; C4-C5-C7-Cl8 -47°; C3-C4-S9-C10 69°", "delta_e_kcal_per_mol": 1.64}
{"conformer": "3", "shape": "C1-C2-C3-C4 177°; C3-C4-C5-O6 -11°; C4-C5-C7-Cl8 -167°; C3-C4-S9-C10 -86°", "delta_e_kcal_per_mol": 2.29}
{"conformer": "4", "shape": "C1-C2-C3-C4 175°; C3-C4-C5-O6 27°; C4-C5-C7-Cl8 164°; C3-C4-S9-C10 -72°", "delta_e_kcal_per_mol": 2.40}

**C=C/C=C(\C(=O)CCl)S(C)(=O)=O**

{"conformer": "1", "shape": "C1-C2-C3-C4 -180°; C3-C4-C5-O6 -34°; C4-C5-C7-Cl8 -69°; C3-C4-S9-C10 -94°", "delta_e_kcal_per_mol": 0.00}
{"conformer": "2", "shape": "C1-C2-C3-C4 180°; C3-C4-C5-O6 -81°; C4-C5-C7-Cl8 -65°; C3-C4-S9-C10 104°", "delta_e_kcal_per_mol": 0.16}
{"conformer": "3", "shape": "C1-C2-C3-C4 -178°; C3-C4-C5-O6 -34°; C4-C5-C7-Cl8 99°; C3-C4-S9-C10 112°", "delta_e_kcal_per_mol": 1.00}